Bond strengths, computed (gas phase, 298.15 K, machine-learned potential, ±2 kJ/mol):

**O=C(CCl)OCC1CC1**

bond: radicals formed | bond dissociation enthalpy (kJ/mol)
C-H: O=C(CCl)OCC1[CH]C1 + [H] | 456.0
C-H: O=C(CCl)OC[C]1CC1 + [H] | 449.1
C-C: [CH2]OC(=O)CCl + [CH]1CC1 | 416.0
C-O: O=[C]CCl + [O]CC1CC1 | 411.4
C-H: O=C(CCl)O[CH]C1CC1 + [H] | 404.5
C-H: O=C([CH]Cl)OCC1CC1 + [H] | 383.2
C-O: [O]C(=O)CCl + [CH2]C1CC1 | 368.0
C-C: O=[C]OCC1CC1 + [CH2]Cl | 365.4
C-Cl: [CH2]C(=O)OCC1CC1 + [Cl] | 319.8

**CN(C)c1ccc(OS(=O)(=O)O)cc1**

C-H: CN(C)c1c[c]c(OS(=O)(=O)O)cc1 + [H] | 480.2
C-H: CN(C)c1[c]cc(OS(=O)(=O)O)cc1 + [H] | 467.7
C-O: CN(C)c1cc[c]cc1 + [O]S(=O)(=O)O | 432.9
C-N: C[N]C + O=S(=O)(O)Oc1cc[c]cc1 | 400.5
O-S: CN(C)c1ccc(O[S](=O)=O)cc1 + [OH] | 385.1
C-H: [CH2]N(C)c1ccc(OS(=O)(=O)O)cc1 + [H] | 378.7
O-H: CN(C)c1ccc(OS([O])(=O)=O)cc1 + [H] | 337.8
C-N: [CH3] + C[N]c1ccc(OS(=O)(=O)O)cc1 | 296.4
O-S: CN(C)c1ccc([O])cc1 + O=[S](=O)O | 232.1

**C=CCC(O)CN(C)C**

C-H: [CH]=CCC(O)CN(C)C + [H] | 464.1
C-H: C=[C]CC(O)CN(C)C + [H] | 450.9
O-H: C=CCC([O])CN(C)C + [H] | 441.0
C-C: [CH]=C + [CH2]C(O)CN(C)C | 424.5
C-O: C=CC[CH]CN(C)C + [OH] | 410.4
C-H: C=CCC(O)[CH]N(C)C + [H] | 392.1
C-H: [CH2]N(C)CC(O)CC=C + [H] | 391.1
C-H: C=CC[C](O)CN(C)C + [H] | 387.0
C-H: C=C[CH]C(O)CN(C)C + [H] | 359.8
C-N: [CH2]C(O)CC=C + C[N]C | 341.7
C-C: C=CC[CH]O + [CH2]N(C)C | 333.3
C-N: C=CCC(O)C[N]C + [CH3] | 327.8
C-C: [CH2]C=C + CN(C)C[CH]O | 296.9

**COC1COCO1**

C-H: CO[C]1COCO1 + [H] | 410.2
C-H: [CH2]OC1COCO1 + [H] | 408.2
C-H: COC1[CH]OCO1 + [H] | 402.4
C-H: COC1CO[CH]O1 + [H] | 397.3
C-O: C[O] + [CH]1COCO1 | 379.8
C-O: [CH3] + [O]C1COCO1 | 355.0

**CC#CC(O)CC(C)=O**

C-C: [CH3] + [C]#CC(O)CC(C)=O | 525.3
C-C: [C]#CC + CC(=O)C[CH]O | 491.5
O-H: CC#CC([O])CC(C)=O + [H] | 453.5
C-H: [CH2]C(=O)CC(O)C#CC + [H] | 403.0
C-H: CC#CC(O)[CH]C(C)=O + [H] | 396.6
C-H: [CH2]C#CC(O)CC(C)=O + [H] | 381.2
C-C: [CH2]C(O)C#CC + C[C]=O | 361.0
C-C: CC#CC(O)C[C]=O + [CH3] | 357.8
C-O: CC#C[CH]CC(C)=O + [OH] | 350.9
C-H: CC#C[C](O)CC(C)=O + [H] | 350.4
C-C: CC#C[CH]O + [CH2]C(C)=O | 296.2

**C#Cc1cc(N)cc(C(N)=O)n1**

C-C: [C]#C + NC(=O)c1cc(N)c[c]n1 | 560.8
C-H: [C]#Cc1cc(N)cc(C(N)=O)n1 + [H] | 554.8
C-H: C#Cc1cc(N)[c]c(C(N)=O)n1 + [H] | 487.5
N-H: C#Cc1cc(N)cc(C([NH])=O)n1 + [H] | 486.9
C-H: C#Cc1[c]c(N)cc(C(N)=O)n1 + [H] | 481.6
C-N: C#Cc1c[c]cc(C(N)=O)n1 + [NH2] | 450.3
C-N: C#Cc1cc(N)cc([C]=O)n1 + [NH2] | 442.7
C-C: C#Cc1cc(N)c[c]n1 + N[C]=O | 422.5
N-H: C#Cc1cc([NH])cc(C(N)=O)n1 + [H] | 411.6

**CC(=O)C(O)C(=O)OCN**

O-H: CC(=O)C([O])C(=O)OCN + [H] | 452.9
N-H: CC(=O)C(O)C(=O)OC[NH] + [H] | 438.6
C-O: CC(=O)C(O)[C]=O + NC[O] | 413.2
C-H: CC(=O)C(O)C(=O)O[CH]N + [H] | 407.9
C-H: [CH2]C(=O)C(O)C(=O)OCN + [H] | 402.3
C-N: [CH2]OC(=O)C(O)C(C)=O + [NH2] | 382.4
C-O: CC(=O)C(O)C([O])=O + [CH2]N | 371.0
C-O: CC(=O)[CH]C(=O)OCN + [OH] | 366.3
C-C: [CH3] + NCOC(=O)C(O)[C]=O | 362.0
C-H: CC(=O)[C](O)C(=O)OCN + [H] | 324.1
C-C: CC(=O)[CH]O + NCO[C]=O | 295.6
C-C: C[C]=O + NCOC(=O)[CH]O | 281.1

**OB(O)C=C(c1ccc(F)cc1)C1CC1**

B-O: [OH] + O[B]C=C(c1ccc(F)cc1)C1CC1 | 630.0
C-F: OB(O)C=C(c1cc[c]cc1)C1CC1 + [F] | 534.9
C-B: O[B]O + [CH]=C(c1ccc(F)cc1)C1CC1 | 491.7
O-H: [O]B(O)C=C(c1ccc(F)cc1)C1CC1 + [H] | 485.5
C-H: OB(O)C=C(c1c[c]c(F)cc1)C1CC1 + [H] | 482.4
C-H: OB(O)C=C(c1[c]cc(F)cc1)C1CC1 + [H] | 474.6
C-C: OB(O)C=[C]C1CC1 + Fc1cc[c]cc1 | 464.4
C-H: OB(O)C=C(c1ccc(F)cc1)C1[CH]C1 + [H] | 454.0
C-H: OB(O)[C]=C(c1ccc(F)cc1)C1CC1 + [H] | 440.1
C-C: OB(O)C=[C]c1ccc(F)cc1 + [CH]1CC1 | 423.3
C-H: OB(O)C=C([C]1CC1)c1ccc(F)cc1 + [H] | 397.4